Conformers of NC[C@H]1S[C@H](F)[C@@H]2NCCC[C@@H]21, computed (isolated molecules, atoms numbered as in the SMILES, hydrogens last, ±0.4 kJ/mol)

conformer: shape | relative energy (kJ/mol)
1: H13-N1-C2-C3 -60°; N1-C2-C3-S4 57°; C5 on C7 axial; C3 on C12 equatorial | 0.0
2: H13-N1-C2-C3 -64°; N1-C2-C3-S4 -64°; C5 on C7 axial; C3 on C12 equatorial | 2.2
3: H13-N1-C2-C3 72°; N1-C2-C3-S4 58°; C5 on C7 axial; C3 on C12 equatorial | 5.8
4: H13-N1-C2-C3 67°; N1-C2-C3-S4 -61°; C5 on C7 equatorial; C3 on C12 axial | 8.7
5: H13-N1-C2-C3 56°; N1-C2-C3-S4 59°; C5 on C7 equatorial; C3 on C12 axial | 11.1